## Calculated geometry (isolated molecules, Å, at the energy minimum)

### C#Cc1csc(Cc2ccccc2)n1, C12H9NS

23
C#Cc1csc(Cc2ccccc2)n1
C -4.3189 2.8202 -1.0594
C -3.2184 2.3572 -1.2305
C -1.9233 1.8050 -1.4522
C -1.5027 1.2694 -2.6382
S 0.1072 0.7231 -2.4894
C 0.1203 1.2491 -0.8394
C 1.3041 1.0229 0.0484
C 1.3063 -0.3667 0.6450
C 2.3661 -1.2393 0.4181
C 2.3634 -2.5156 0.9748
C 1.2969 -2.9273 1.7633
C 0.2314 -2.0601 1.9901
C 0.2349 -0.7883 1.4336
N -0.9906 1.7886 -0.4342
H -5.2858 3.2298 -0.9042
H -2.0578 1.1881 -3.5564
H 2.2268 1.1846 -0.5083
H 1.2518 1.7711 0.8389
H 3.2003 -0.9198 -0.1940
H 3.1940 -3.1831 0.7928
H 1.2927 -3.9166 2.1980
H -0.6023 -2.3765 2.6015
H -0.5964 -0.1158 1.6018

Rotational constants (GHz): 1.310, 0.343, 0.301

### C#Cc1csc(N)n1, C5H4N2S

12
C#Cc1csc(N)n1
C -1.8771 2.6661 0.5489
C -1.1402 1.7598 0.2479
C -0.2571 0.7049 -0.1232
C 0.5444 0.7326 -1.2252
S 1.4622 -0.7181 -1.3169
C 0.6765 -1.2646 0.1370
N 1.0227 -2.4614 0.7205
N -0.1816 -0.4405 0.6505
H -2.5261 3.4610 0.8196
H 0.6333 1.5113 -1.9611
H 0.3545 -2.7555 1.4145
H 1.2885 -3.1957 0.0875

Rotational constants (GHz): 4.120, 1.233, 0.950

### C#Cc1csc(S(C)(=O)=O)n1, C6H5NO2S2

16
C#Cc1csc(S(C)(=O)=O)n1
C 2.3437 -3.0806 -1.2137
C 1.9465 -1.9917 -0.8822
C 1.4921 -0.6954 -0.5038
C 2.1695 0.4740 -0.7497
S 1.2905 1.8125 -0.1720
C 0.0851 0.7220 0.3807
S -1.3429 1.3324 1.2348
C -2.6577 0.5681 0.3497
O -1.3525 2.7437 0.9920
O -1.3341 0.8217 2.5671
N 0.2924 -0.5390 0.1507
H 2.6876 -4.0442 -1.4970
H 3.1211 0.5855 -1.2400
H -2.6350 0.9094 -0.6808
H -2.5351 -0.5087 0.4193
H -3.5712 0.8903 0.8449

Rotational constants (GHz): 1.734, 0.566, 0.470

### C#Cc1csc(S)n1, C5H3NS2

11
C#Cc1csc(S)n1
C -0.6537 -1.9405 -2.2181
C -0.4484 -1.0802 -1.3983
C -0.2120 -0.0521 -0.4411
C -0.6046 1.2475 -0.5890
S -0.1334 2.1630 0.7787
C 0.5636 0.7294 1.4591
S 1.3433 0.7954 3.0229
N 0.4569 -0.3414 0.7344
H -0.8320 -2.7036 -2.9339
H -1.1324 1.6884 -1.4159
H 1.6529 -0.5059 3.0012

Rotational constants (GHz): 3.191, 0.941, 0.726

### C#Cc1csc([N+](=O)[O-])n1, C5H2N2O2S

12
C#Cc1csc([N+](=O)[O-])n1
C -0.8258 -0.1751 -3.2420
C -0.6450 -0.1564 -2.0505
C -0.4537 -0.1423 -0.6393
C -1.4000 -0.5238 0.2814
S -0.7980 -0.3653 1.8681
C 0.6656 0.1965 1.1810
N 1.7628 0.5645 2.0705
O 1.5247 0.4396 3.2674
O 2.7970 0.9558 1.5744
N 0.7425 0.2744 -0.1020
H -0.9740 -0.1875 -4.2934
H -2.3963 -0.8804 0.0843

Rotational constants (GHz): 2.561, 0.798, 0.608

### C#Cc1nc(C#N)cs1, C6H2N2S

11
C#Cc1nc(C#N)cs1
C 1.1510 -3.2087 0.2387
C 0.7471 -2.0732 0.2113
C 0.2759 -0.7349 0.2329
N -0.0447 -0.0424 -0.8274
C -0.4590 1.2077 -0.4521
C -0.8651 2.1550 -1.4446
N -1.2016 2.9480 -2.2173
C -0.4555 1.4716 0.8916
S 0.0900 0.1031 1.7391
H 1.5042 -4.2103 0.2428
H -0.7423 2.3840 1.3849

Rotational constants (GHz): 3.297, 0.931, 0.726